Tautomers (calculated, isolated molecules, 298.15 K, ±1.4 to 3 kJ/mol)

tautomer A	tautomer B	ΔH (A to B) (kJ/mol)	ΔG (A to B) (kJ/mol)
CC(=O)CC(=O)[SiH3]	CC(=O)C=C(O)[SiH3]	-24.5	-22.5
C=C(O)CC(=O)[SiH3]	CC(=O)C=C(O)[SiH3]	-73.3	-72.4
C=C(O)C=C(O)[SiH3]	CC(=O)C=C(O)[SiH3]	-68.9	-70.3
CC(O)=CC(=O)[SiH3]	CC(=O)C=C(O)[SiH3]	-9.4	-9.5
C=C(O)C=C(O)c1ccc(C#N)cc1	CC(=O)C=C(O)c1ccc(C#N)cc1	-74.1	-75.6
CC(=O)CC(=O)c1ccc(C#N)cc1	CC(=O)C=C(O)c1ccc(C#N)cc1	-14.6	-12.9
C=C(O)CC(=O)c1ccc(C#N)cc1	CC(=O)C=C(O)c1ccc(C#N)cc1	-62.9	-64.4
CC(O)=CC(=O)c1ccc(C#N)cc1	CC(=O)C=C(O)c1ccc(C#N)cc1	0.9	-0.9
C=C(O)CC(=O)c1ccc(C(F)(F)F)cc1	CC(=O)C=C(O)c1ccc(C(F)(F)F)cc1	-61.9	-63.3
CC(O)=CC(=O)c1ccc(C(F)(F)F)cc1	CC(=O)C=C(O)c1ccc(C(F)(F)F)cc1	1.1	-0.8
C=C(O)C=C(O)c1ccc(C(F)(F)F)cc1	CC(=O)C=C(O)c1ccc(C(F)(F)F)cc1	-75.2	-76.7
CC(=O)CC(=O)c1ccc(C(F)(F)F)cc1	CC(=O)C=C(O)c1ccc(C(F)(F)F)cc1	-14.1	-12.3
C=C(O)CC(=O)c1ccc(C)cc1	CC(=O)C=C(O)c1ccc(C)cc1	-57.2	-59.2
C=c1ccc(=C(O)CC(C)=O)cc1	CC(=O)C=C(O)c1ccc(C)cc1	-127.2	-130.5
C=C1C=CC(C(O)=CC(C)=O)C=C1	CC(=O)C=C(O)c1ccc(C)cc1	-127.0	-129.9
C=C(O)C=C(O)c1ccc(C)cc1	CC(=O)C=C(O)c1ccc(C)cc1	-78.6	-79.9
CC(=O)CC(=O)c1ccc(F)cc1	CC(=O)C=C(O)c1ccc(F)cc1	-11.5	-10.0
C=C(O)CC(=O)c1ccc(F)cc1	CC(=O)C=C(O)c1ccc(F)cc1	-58.6	-60.5
CC(O)=CC(=O)c1ccc(F)cc1	CC(=O)C=C(O)c1ccc(F)cc1	2.3	0.3
C=C(O)C=C(O)c1ccc(F)cc1	CC(=O)C=C(O)c1ccc(F)cc1	-77.7	-79.1
C=C(O)C=C(O)C1=CCC(=N)C=C1	CC(=O)C=C(O)c1ccc(N)cc1	-192.6	-192.1
C=C(O)CC(=O)C1=CCC(=N)C=C1	CC(=O)C=C(O)c1ccc(N)cc1	-173.2	-173.0
CC(=O)CC(=O)c1ccc(N)cc1	CC(=O)C=C(O)c1ccc(N)cc1	-9.4	-7.7
C=C(O)CC(O)=C1C=CC(=N)C=C1	CC(=O)C=C(O)c1ccc(N)cc1	-170.4	-172.3
CC(O)=CC(=O)c1ccc([N+](=O)[O-])cc1	CC(=O)C=C(O)c1ccc([N+](=O)[O-])cc1	0.8	-1.0
C=C(O)C=C(O)c1ccc([N+](=O)[O-])cc1	CC(=O)C=C(O)c1ccc([N+](=O)[O-])cc1	-73.6	-75.1
C=C(O)CC(=O)c1ccc([N+](=O)[O-])cc1	CC(=O)C=C(O)c1ccc([N+](=O)[O-])cc1	-63.5	-64.9
CC(=O)CC(=O)c1ccc([N+](=O)[O-])cc1	CC(=O)C=C(O)c1ccc([N+](=O)[O-])cc1	-15.2	-13.6
C=C(O)C=C(O)c1ccco1	CC(=O)C=C(O)c1ccco1	-76.4	-77.9
C=C(O)CC(=O)c1ccco1	CC(=O)C=C(O)c1ccco1	-58.3	-60.0
CC(O)=CC(=O)c1ccco1	CC(=O)C=C(O)c1ccco1	2.1	0.1
CC(=O)CC(=O)c1ccco1	CC(=O)C=C(O)c1ccco1	-17.8	-15.6